Calculated isomers (isolated molecules, 298.15 K)

C10H16O (±0.5 kcal/mol):

isomer: ΔH relative to the lowest isomer listed (kcal/mol)
CC(=O)C/C(C)=C\C1CCC1: 0.0
C=CCC/C(O)=C/C1CCC1: 15.2

C12H14O3 (±0.2 kcal/mol):

O=C(O)C/C=C/[C@@H](O)Cc1ccccc1: 0.0
O=C(O)C/C=C\[C@@H](O)Cc1ccccc1: 0.3

C7H8N2OS (±0.2 kcal/mol):

N[C@@H]1NC(=O)[C@H]1c1cccs1: 0.8
N[C@@H]1NC(=O)[C@@H]1c1cccs1: 0.0

C9H9ClN2O2 (±0.6 kcal/mol):

NC(=O)c1cccc(C(=O)NCCl)c1: 2.2
NC(=O)CC(=O)Nc1cccc(Cl)c1: 0.0
NC(=O)c1cccc(NC(=O)CCl)c1: 2.0
NC(=O)CNC(=O)c1cccc(Cl)c1: 2.4

C7H12O (±0.18 kcal/mol):

C=C/C=C\[C@@H](O)CC: 1.6
C=C/C=C/[C@@H](O)CC: 0.0

C7H11ClO3S (±0.2 kcal/mol):

C=C[C@@H](CCl)O/C=C\S(C)(=O)=O: 0.9
C=C[C@@H](CCl)O/C=C/S(C)(=O)=O: 0.0

C13H18ClN7O (±0.3 kcal/mol):

Nc1cc(/C=N/[C@@]2(Cl)[C@H](/C=N\C3CC3)N[C@H](O)[C@H]2N)ncn1: 3.5
Nc1cc(/C=N\[C@@]2(Cl)[C@@H](/C=N\C3CC3)N[C@H](O)[C@@H]2N)ncn1: 14.0
Nc1cc(/C=N\[C@@]2(Cl)[C@@H](/C=N/C3CC3)N[C@@H](O)[C@@H]2N)ncn1: 9.2
Nc1cc(/C=N/[C@@]2(Cl)[C@@H](/C=N/C3CC3)N[C@@H](O)[C@@H]2N)ncn1: 0.0

C12H11BrN4O (±0.8 kcal/mol):

O=C(Nc1ccncc1)Nc1ccc(CBr)cn1: 0.0
CCc1nncc(NC(=O)c2ccncc2)c1Br: 38.0